**Computed bond lengths and angles (isolated molecules, atoms numbered as in the SMILES, hydrogens last)**

Cn1cc(CN)nn1

bond	length (Å)
C1-N2	1.445
N2:C3	1.351
C3:C4	1.373
C4-C5	1.491
C5-N6	1.463
C4:N7	1.359
N7:N8	1.306
N8:N2	1.339
C1-H9	1.085
C1-H10	1.087
C1-H11	1.087
C3-H12	1.074
C5-H13	1.093
C5-H14	1.091
N6-H15	1.012
N6-H16	1.010

angle	value (degrees)
C1-N2-C3	129.0
C1-N2-N8	120.0
C3-N2-N8	110.9
N2-C3-C4	104.3
C3-C4-C5	129.4
C3-C4-N7	108.3
C5-C4-N7	122.3
C4-C5-N6	109.9
C4-N7-N8	109.0
N7-N8-N2	107.5

Cn1cc(F)c(CF)c1

bond	length (Å)
C1-N2	1.445
N2:C3	1.371
C3:C4	1.370
C4-F5	1.340
C4:C6	1.410
C6-C7	1.488
C7-F8	1.387
C6:C9	1.377
C9:N2	1.364
C1-H10	1.089
C1-H11	1.086
C1-H12	1.087
C3-H13	1.074
C7-H14	1.090
C7-H15	1.090
C9-H16	1.075

angle	value (degrees)
C1-N2-C3	124.8
C1-N2-C9	125.1
C3-N2-C9	109.7
N2-C3-C4	106.3
C3-C4-F5	125.7
C3-C4-C6	109.8
F5-C4-C6	124.6
C4-C6-C7	127.4
C4-C6-C9	105.3
C7-C6-C9	127.3
C6-C7-F8	109.5
C6-C9-N2	109.0